Calculated positions (Å) and forces (kcal/mol/Å, ±0.2), distorted molecules. Atoms in the order of the SMILES, hydrogens last

O=C(O)/C=C(/O)Cc1ccccc1:

Energy above the relaxed shape: 46.8 kcal/mol

| atom | x (Å) | y (Å) | z (Å) | Fx (kcal/mol/Å) | Fy (kcal/mol/Å) | Fz (kcal/mol/Å) |
| --- | --- | --- | --- | --- | --- | --- |
| O1 | -2.835 | -0.845 | 0.463 | -11.0 | 47.2 | -18.9 |
| C2 | -2.262 | -1.889 | 0.427 | 2.6 | -25.8 | 54.2 |
| O3 | -2.986 | -3.030 | 0.341 | 22.8 | -15.7 | -13.8 |
| C4 | -0.914 | -2.201 | 0.816 | 84.9 | 28.7 | 16.8 |
| C5 | 0.125 | -1.333 | 1.277 | -108.8 | -12.1 | -32.0 |
| O6 | 1.353 | -1.678 | 1.503 | 41.0 | -31.6 | 13.5 |
| C7 | -0.077 | 0.109 | 1.500 | -75.8 | 27.1 | -124.3 |
| C8 | 0.470 | 0.903 | 0.161 | -23.3 | -24.0 | 38.6 |
| C9 | 1.825 | 1.185 | 0.114 | -9.8 | 34.9 | -59.3 |
| C10 | 2.405 | 1.888 | -1.025 | -217.8 | -46.8 | 4.6 |
| C11 | 1.454 | 2.217 | -2.065 | 50.8 | 6.8 | 10.2 |
| C12 | 0.058 | 1.843 | -1.947 | 87.1 | 59.1 | -67.0 |
| C13 | -0.441 | 1.244 | -0.890 | 42.1 | -33.4 | 67.0 |
| H14 | -3.852 | -2.706 | 0.159 | -29.0 | 3.1 | -4.8 |
| H15 | -0.648 | -3.240 | 0.759 | 1.5 | -7.8 | -4.3 |
| H16 | 1.485 | -2.630 | 1.389 | -1.3 | 5.5 | -2.3 |
| H17 | 0.386 | 0.514 | 2.289 | 45.1 | 24.0 | 69.5 |
| H18 | -1.191 | 0.387 | 1.537 | 38.0 | -17.3 | 1.8 |
| H19 | 2.411 | 0.949 | 0.943 | 22.6 | -10.8 | 25.5 |
| H20 | 3.346 | 2.056 | -1.060 | 139.9 | 31.2 | -9.5 |
| H21 | 1.916 | 2.811 | -2.971 | -34.0 | -31.0 | 39.0 |
| H22 | -0.488 | 2.159 | -2.793 | -24.0 | 0.4 | -13.5 |
| H23 | -1.432 | 0.952 | -0.869 | -43.4 | -11.6 | 9.0 |

Bond to hydrogen, length, relaxed length, force on H away from its neighbour:
O3–H14 0.942 0.965 28.6
C4–H15 1.074 1.082 8.1
O6–H16 0.968 0.962 -5.3
C7–H17 1.000 1.090 85.4
C7–H18 1.149 1.084 -41.0
C9–H19 1.042 1.081 35.4
C10–H20 0.957 1.082 143.5
C11–H21 1.178 1.081 -59.0
C12–H22 1.055 1.082 23.4
C13–H23 1.033 1.080 45.1

N#C[C@@H]1C=C1C(F)F:

Energy above the relaxed shape: 132.1 kcal/mol

| atom | x (Å) | y (Å) | z (Å) | Fx (kcal/mol/Å) | Fy (kcal/mol/Å) | Fz (kcal/mol/Å) |
| --- | --- | --- | --- | --- | --- | --- |
| N1 | 2.574 | -0.942 | -1.511 | 97.1 | -71.4 | -31.8 |
| C2 | 1.620 | -0.377 | -1.354 | -91.6 | 112.3 | 78.3 |
| C3 | 0.711 | 0.683 | -0.549 | -36.7 | -119.1 | -489.0 |
| C4 | 0.679 | 1.104 | 0.588 | -70.4 | 75.1 | 392.8 |
| C5 | -0.325 | 0.146 | 0.283 | 149.7 | 159.9 | 33.1 |
| C6 | -1.219 | -0.754 | 0.666 | -191.0 | 53.8 | 28.7 |
| F7 | -1.805 | -0.482 | 1.895 | 30.1 | -23.3 | -27.1 |
| F8 | -2.538 | -0.521 | -0.241 | 68.4 | -17.9 | 31.5 |
| H9 | 0.123 | 1.347 | -1.619 | 46.2 | -28.6 | 62.1 |
| H10 | 1.014 | 1.748 | 1.581 | -13.0 | -43.1 | -75.2 |
| H11 | -0.916 | -1.682 | 0.476 | 11.2 | -97.7 | -3.7 |

Bond to hydrogen, length, relaxed length, force on H away from its neighbour:
C3–H9 1.390 1.082 -81.0
C4–H10 1.230 1.072 -86.8
C6–H11 0.995 1.089 95.3

CC[C@@H](C)OC(=O)CC(N)=O:

Energy above the relaxed shape: 233.1 kcal/mol

| atom | x (Å) | y (Å) | z (Å) | Fx (kcal/mol/Å) | Fy (kcal/mol/Å) | Fz (kcal/mol/Å) |
| --- | --- | --- | --- | --- | --- | --- |
| C1 | -0.738 | -0.100 | -2.844 | -64.4 | -295.5 | -77.6 |
| C2 | -0.797 | -1.472 | -2.072 | 140.2 | 20.3 | 60.6 |
| C3 | -0.605 | -1.133 | -0.458 | -482.1 | -262.3 | -151.2 |
| C4 | -0.718 | -2.585 | 0.261 | -4.2 | 99.5 | 80.0 |
| O5 | 0.297 | -0.555 | -0.106 | 349.4 | 313.7 | 159.3 |
| C6 | 0.144 | 0.534 | 0.849 | -44.7 | -84.5 | 146.5 |
| O7 | -0.821 | 0.555 | 1.787 | 88.7 | -3.6 | -138.1 |
| C8 | 1.509 | 1.085 | 1.242 | -31.9 | 23.9 | -13.2 |
| C9 | 1.349 | 2.465 | 1.782 | 170.2 | 121.4 | -91.5 |
| N10 | 0.432 | 2.830 | 2.595 | -54.3 | -189.2 | -21.4 |
| O11 | 2.344 | 3.337 | 1.292 | -115.2 | -91.8 | 62.1 |
| H12 | -0.106 | 0.503 | -2.684 | 208.4 | 174.2 | 68.4 |
| H13 | -1.586 | 0.219 | -2.698 | -200.1 | 96.4 | 35.5 |
| H14 | -0.746 | -0.316 | -3.879 | 7.6 | -6.0 | -28.8 |
| H15 | 0.427 | -1.833 | -2.153 | -78.9 | -5.8 | -11.6 |
| H16 | -1.592 | -2.284 | -2.136 | 27.3 | 34.5 | -14.9 |
| H17 | -1.768 | -0.450 | -0.240 | 63.8 | -47.2 | -4.2 |
| H18 | -1.563 | -3.078 | -0.078 | -39.0 | -22.6 | -8.8 |
| H19 | -0.818 | -2.308 | 1.473 | 7.1 | -26.3 | -72.8 |
| H20 | 0.147 | -3.141 | 0.058 | 30.5 | -16.0 | -2.9 |
| H21 | 2.074 | 0.545 | 2.076 | -16.9 | -1.0 | -43.3 |
| H22 | 1.920 | 1.366 | 0.274 | 32.2 | -21.6 | 8.5 |
| H23 | -0.241 | 2.002 | 2.751 | 17.0 | 52.1 | 3.6 |
| H24 | 0.375 | 3.664 | 2.936 | -10.7 | 137.2 | 55.7 |

Bond to hydrogen, length, relaxed length, force on H away from its neighbour:
C1–H12 0.888 1.088 278.9
C1–H13 0.918 1.090 224.1
C1–H14 1.057 1.088 29.4
C2–H15 1.279 1.092 -73.2
C2–H16 1.138 1.092 -42.8
C3–H17 1.366 1.090 -78.6
C4–H18 1.035 1.090 45.5
C4–H19 1.247 1.087 -77.2
C4–H20 1.048 1.090 34.2
C8–H21 1.143 1.093 -39.5
C8–H22 1.089 1.085 -1.0
N10–H23 1.078 1.007 -50.1
N10–H24 0.903 1.003 148.5

OCC1=CCC[C@@H]1[C@H]1CO1:

Energy above the relaxed shape: 8.6 kcal/mol

| atom | x (Å) | y (Å) | z (Å) | Fx (kcal/mol/Å) | Fy (kcal/mol/Å) | Fz (kcal/mol/Å) |
| --- | --- | --- | --- | --- | --- | --- |
| O1 | -1.656 | 0.774 | 2.075 | -0.2 | -0.2 | 0.0 |
| C2 | -1.322 | -0.542 | 1.663 | 0.3 | 0.1 | -0.2 |
| C3 | -0.902 | -0.596 | 0.228 | 2.4 | 1.5 | -2.0 |
| C4 | -1.393 | -1.379 | -0.735 | 109.4 | 96.4 | -18.7 |
| C5 | -0.753 | -1.115 | -2.070 | 0.9 | 1.2 | 0.6 |
| C6 | 0.479 | -0.272 | -1.696 | -0.4 | 0.9 | -0.2 |
| C7 | 0.151 | 0.344 | -0.323 | -0.1 | 0.1 | -0.1 |
| C8 | 1.359 | 0.474 | 0.557 | 0.6 | 0.1 | 0.0 |
| C9 | 2.051 | 1.748 | 0.732 | 0.2 | 0.0 | -0.1 |
| O10 | 1.186 | 1.246 | 1.759 | -0.2 | 0.2 | 0.3 |
| H11 | -0.827 | 1.260 | 2.144 | 0.2 | 0.1 | 0.0 |
| H12 | -2.208 | -1.156 | 1.811 | -0.4 | -0.2 | 0.3 |
| H13 | -0.527 | -0.944 | 2.300 | -0.1 | 0.0 | 0.0 |
| H14 | -2.103 | -2.002 | -0.610 | -113.3 | -99.8 | 19.5 |
| H15 | -0.484 | -2.026 | -2.605 | -0.1 | 0.2 | 0.1 |
| H16 | -1.439 | -0.558 | -2.715 | 0.3 | -0.2 | 0.2 |
| H17 | 1.341 | -0.932 | -1.585 | 0.4 | -0.3 | 0.0 |
| H18 | 0.731 | 0.478 | -2.443 | 0.1 | -0.2 | 0.2 |
| H19 | -0.288 | 1.342 | -0.430 | 0.1 | -0.1 | 0.1 |
| H20 | 1.927 | -0.438 | 0.718 | -0.2 | 0.0 | -0.1 |
| H21 | 3.099 | 1.764 | 0.998 | 0.0 | 0.0 | 0.1 |
| H22 | 1.676 | 2.620 | 0.211 | -0.1 | 0.0 | 0.0 |

Bond to hydrogen, length, relaxed length, force on H away from its neighbour:
O1–H11 0.963 0.963 0.2
C2–H12 1.088 1.088 0.5
C2–H13 1.095 1.095 -0.1
C4–H14 0.953 1.082 152.2
C5–H15 1.090 1.090 -0.2
C5–H16 1.094 1.094 -0.4
C6–H17 1.091 1.091 0.5
C6–H18 1.088 1.088 -0.3
C7–H19 1.096 1.096 -0.1
C8–H20 1.086 1.086 -0.1
C9–H21 1.081 1.081 0.0
C9–H22 1.083 1.083 0.0